# Conformers (calculated, gas phase, atoms numbered as in the SMILES, hydrogens last, machine-learned potential, ±0.4 kJ/mol)

## NS(=O)(=O)[C@H](O)[C@@H]1CC[C@@H](C=O)CC1

conformer,shape,energy above the lowest (kJ/mol)
1,H15-N1-S2-O3 -45°; N1-S2-C5-O6 72°; S2-C5-O6-H18 48°; S2-C5-C7-C8 -60°; C9-C10-C11-O12 3°; C5 on C7 equatorial; C11 on C10 equatorial; hydrogen bond O6-H···O4 2.19 Å,0.00
2,H15-N1-S2-O3 126°; N1-S2-C5-O6 -42°; S2-C5-O6-H18 57°; S2-C5-C7-C8 -56°; C9-C10-C11-O12 124°; C5 on C7 equatorial; C11 on C10 equatorial,0.78
3,H15-N1-S2-O3 3°; N1-S2-C5-O6 -55°; S2-C5-O6-H18 60°; S2-C5-C7-C8 -162°; C9-C10-C11-O12 0°; C5 on C7 equatorial; C11 on C10 equatorial,1.43
4,H15-N1-S2-O3 137°; N1-S2-C5-O6 70°; S2-C5-O6-H18 53°; S2-C5-C7-C8 -150°; C9-C10-C11-O12 1°; C5 on C7 equatorial; C11 on C10 equatorial,3.04
5,H15-N1-S2-O3 3°; N1-S2-C5-O6 -154°; S2-C5-O6-H18 44°; S2-C5-C7-C8 -61°; C9-C10-C11-O12 0°; C5 on C7 equatorial; C11 on C10 equatorial; hydrogen bond O6-H···O3 2.18 Å,3.23

## NS(=O)(=O)[C@H](O)[C@H]1CCN[C@H]1C(=O)N[C@H]1C[C@H]1F

conformer,shape,energy above the lowest (kJ/mol)
1,H19-N1-S2-O3 175°; N1-S2-C5-O6 -51°; S2-C5-O6-H22 166°; S2-C5-C7-C8 80°; N10-C11-C12-O13 170°; hydrogen bond O6-H···O13 1.79 Å; hydrogen bond N14-H···N10 2.04 Å,0.00
2,H19-N1-S2-O3 -159°; N1-S2-C5-O6 89°; S2-C5-O6-H22 31°; S2-C5-C7-C8 176°; N10-C11-C12-O13 -175°; hydrogen bond N1-H···O13 1.94 Å; hydrogen bond O6-H···O3 2.05 Å,3.21
3,H19-N1-S2-O3 -8°; N1-S2-C5-O6 -165°; S2-C5-O6-H22 61°; S2-C5-C7-C8 78°; N10-C11-C12-O13 -169°,9.19
4,H19-N1-S2-O3 -11°; N1-S2-C5-O6 -168°; S2-C5-O6-H22 66°; S2-C5-C7-C8 68°; N10-C11-C12-O13 164°,11.79
5,H19-N1-S2-O3 -16°; N1-S2-C5-O6 -131°; S2-C5-O6-H22 -72°; S2-C5-C7-C8 -68°; N10-C11-C12-O13 158°; hydrogen bond O6-H···O13 1.72 Å; hydrogen bond N10-H···O4 2.15 Å,15.21

## NS(=O)(=O)[C@H](O)[C@H]1CCN[C@@H]1C(=O)N[C@H]1C[C@@H]1F

conformer,shape,energy above the lowest (kJ/mol)
1,H19-N1-S2-O3 -18°; N1-S2-C5-O6 -62°; S2-C5-O6-H22 -90°; S2-C5-C7-C8 -75°; N10-C11-C12-O13 -149°; hydrogen bond O6-H···O13 1.76 Å,0.00
2,H19-N1-S2-O3 -17°; N1-S2-C5-O6 -62°; S2-C5-O6-H22 -91°; S2-C5-C7-C8 -73°; N10-C11-C12-O13 -154°; hydrogen bond O6-H···O13 1.76 Å,1.31
3,H19-N1-S2-O3 111°; N1-S2-C5-O6 71°; S2-C5-O6-H22 43°; S2-C5-C7-C8 -178°; N10-C11-C12-O13 -141°; hydrogen bond N1-H···O13 1.93 Å; hydrogen bond O6-H···O4 2.26 Å,1.94
4,H19-N1-S2-O3 178°; N1-S2-C5-O6 68°; S2-C5-O6-H22 51°; S2-C5-C7-C8 179°; N10-C11-C12-O13 -97°; hydrogen bond N1-H···O13 1.95 Å,3.16
5,H19-N1-S2-O3 -23°; N1-S2-C5-O6 71°; S2-C5-O6-H22 42°; S2-C5-C7-C8 -178°; N10-C11-C12-O13 -139°; hydrogen bond N1-H···O13 1.93 Å; hydrogen bond O6-H···O3 2.26 Å,8.12

## NS(=O)(=O)[C@H](O)[C@H]1CCN[C@@H]1C(=O)N[C@@H]1C[C@H]1F

conformer,shape,energy above the lowest (kJ/mol)
1,H19-N1-S2-O3 176°; N1-S2-C5-O6 75°; S2-C5-O6-H22 44°; S2-C5-C7-C8 -177°; N10-C11-C12-O13 -164°; hydrogen bond N1-H···O13 1.87 Å; hydrogen bond O6-H···O4 2.20 Å; hydrogen bond N14-H···N10 2.13 Å,0.00
2,H19-N1-S2-O3 -61°; N1-S2-C5-O6 -39°; S2-C5-O6-H22 -126°; S2-C5-C7-C8 -53°; N10-C11-C12-O13 -172°; hydrogen bond O6-H···O13 1.74 Å; hydrogen bond N14-H···N10 2.15 Å,1.86
3,H19-N1-S2-O3 -163°; N1-S2-C5-O6 74°; S2-C5-O6-H22 41°; S2-C5-C7-C8 -180°; N10-C11-C12-O13 -166°; hydrogen bond N1-H···O13 1.92 Å; hydrogen bond O6-H···O3 2.24 Å; hydrogen bond N14-H···N10 2.12 Å,5.75
4,H19-N1-S2-O3 -163°; N1-S2-C5-O6 74°; S2-C5-O6-H22 41°; S2-C5-C7-C8 -180°; N10-C11-C12-O13 -165°; hydrogen bond N1-H···O13 1.91 Å; hydrogen bond O6-H···O3 2.24 Å; hydrogen bond N14-H···N10 2.09 Å,10.79
5,H19-N1-S2-O3 -49°; N1-S2-C5-O6 69°; S2-C5-O6-H22 51°; S2-C5-C7-C8 -178°; N10-C11-C12-O13 -88°; hydrogen bond N1-H···O13 1.97 Å,17.59